## Molecules in contact (calculated, gas phase, best geometry found, against the relaxed molecules far apart, ±0.4 kJ/mol)

| pair | energy gained on contact (kJ/mol) | closest contact |
| --- | --- | --- |
| CN(CCl)N=O with c1ccoc1 | 14 | H···O 2.87 Å |
| C=C=CC#CC with c1ccccc1 | 15 | H···C 2.98 Å |
| C#C/C=C/Cl with c1cc[nH]c1 | 20 | H···C 2.59 Å |
| F[C@@H]1O[C@@H]1Br with CN | 21 | H···H 2.44 Å |
| CC(C)/C=N/O with ClC(Cl)Cl | 25 | N···H 2.22 Å |
| C=CCC[P@@H]S with CN(C)C | 25 | H···N 1.98 Å |
| C=CC(=O)CC with CO | 28 | O···H 1.92 Å |
| NC(CO)CO with C=O | 28 | H···O 2.16 Å |
| N#C/C=C/[SiH3] with OC=O | 38 | N···H 1.91 Å |
| BrN1C=CCC1 with F | 42 | N···H 1.72 Å |
| N=C(O)CC=O with c1ccncc1 | 48 | H···N 1.76 Å |
| C[NH3+] with S | 49 | H···S 2.27 Å |